# Reaction thermochemistry, computed (gas phase, 298.15 K, ±0.02 to 0.05 eV)

| reaction | type | ΔH (eV) | ΔG (eV) | log10 K |
| --- | --- | --- | --- | --- |
| CC=CC[Si](C)(CCC(N)Cl)c1cccc(Br)c1 + Cl → CC=CC[Si](C)(CCCN)c1cccc(Br)c1 + ClCl | reverse of the chlorination of a saturated carbon | 1.589 | 1.548 | -26.2 |
| CC=CN1CC1Cl + Cl → CC=CN1CC1 + ClCl | reverse of the chlorination of a saturated carbon | 1.224 | 1.218 | -20.6 |
| CCC(Cl)c1nccc(Cl)c1[N+](=O)[O-] → CC=Cc1nccc(Cl)c1[N+](=O)[O-] + Cl | reverse of the addition of hydrogen chloride to the C=C bond | 0.415 | -0.072 | 1.2 |
| CCC#CC1CNCC(CO)C1C(N)=O → CCC#CC1CNCC(CO)C1C#N + O | reverse of the addition of water to the C≡N bond | 0.758 | 0.274 | -4.6 |
| CCC(=Cc1ccccc1N)CC + O=C(O)c1ncno1 → CCC(=Cc1ccccc1NC(=O)c1ncno1)CC + O | reverse of the hydrolysis of the C(=O)-N bond | -0.409 | -0.304 | 5.1 |
| CC + CC(=NO)c1cnnc2c1CCCCN2 → CCC(=NO)c1cnnc2c1CCCCN2 + C | reverse of the exchange of groups with methane | -0.117 | -0.078 | 1.3 |
| CC + CC(=O)N(CCO)c1c(F)[nH]c(Cl)c1OCC(=O)n1nccn1 → CCC(=O)N(CCO)c1c(F)[nH]c(Cl)c1OCC(=O)n1nccn1 + C | reverse of the exchange of groups with methane | -0.241 | -0.171 | 2.9 |
| CCC(=O)N(c1nc(C(F)(F)F)n[nH]1)C(Cl)(C(=O)OCCl)C(F)(F)F + Cl → CCC(=O)N(c1nc(C(F)(F)F)n[nH]1)C(Cl)(C(=O)OC)C(F)(F)F + ClCl | reverse of the chlorination of a saturated carbon | 0.992 | 0.922 | -15.6 |
| CCC(=O)c1ccccc1C(=O)Nc1ccc([N+](=O)[O-])cc1 + O → CCC(=O)c1ccccc1C(=O)Nc1ccccc1 + O[N+](=O)[O-] | reverse of the nitration of the aromatic ring with nitric acid | 1.352 | 1.280 | -21.6 |
| CCC(O)(O)c1cncnc1C(=O)c1nn[nH]n1 → CCC(=O)c1cncnc1C(=O)c1nn[nH]n1 + O | reverse of the hydration of the carbonyl group | 0.234 | -0.310 | 5.2 |
| CCC(=O)c1noc(C(=NC)c2ncnc3cnncc23)n1 + O → CCC(=O)c1noc(C(=O)c2ncnc3cnncc23)n1 + CN | reverse of the imine formation with methylamine | 0.398 | 0.338 | -5.7 |
| CCC(Br)(N(C)c1cnno1)S(N)(=O)=O + CCC(F)(F)F → CCC(Br)(N(CCC(F)(F)F)c1cnno1)S(N)(=O)=O + C | reverse of the exchange of groups with methane | -0.091 | 0.052 | -0.9 |